**Isomers of C13H16N8O2, computed (gas phase, 298.15 K, machine-learned potential, ±0.014 eV)**

isomer	enthalpy above the lowest of these (eV)
O=C[C@@H]1CN[C@H]2CC[C@@H](NC(=O)Nc3nnc4nc[nH]c4n3)[C@@H]12	0.000
O=C[C@@H]1CN[C@@H]2CC[C@H](NC(=O)Nc3nnc4nc[nH]c4n3)[C@H]12	0.069
O=C[C@@H]1CN[C@@H]2CC[C@H](NC(=O)Nc3nnc4nc[nH]c4n3)[C@@H]12	0.400
O=C[C@@H]1CN[C@@H]2CC[C@@H](NC(=O)Nc3nnc4nc[nH]c4n3)[C@@H]12	0.453